# Heats of reaction, calculated (isolated molecules, 298.15 K, machine-learned potential, ±0.02 eV)

reaction	ΔH (eV)	ΔG (eV)
CC(CN)c1nnco1 + methane (C) ⇌ CC(C)c1nnco1 + methylamine (CN)	0.264	0.163
CC(CN)c1nnco1 + chlorine (ClCl) ⇌ CC(Cl)(CN)c1nnco1 + hydrogen chloride (Cl)	-1.266	-1.225
CC(CN)c1nnco1 + chlorine (ClCl) ⇌ NCC(CCl)c1nnco1 + hydrogen chloride (Cl)	-1.194	-1.164
CC(CN)c1nnco1 + nitric acid (O[N+](=O)[O-]) ⇌ CC(CN)c1nnc([N+](=O)[O-])o1 + water (O)	-0.713	-0.658
CC(CN)c1nnco1 + chlorine (ClCl) ⇌ CC(CN)c1nnc(Cl)o1 + hydrogen chloride (Cl)	-1.068	-1.041
CC(CN)c1nnco1 + methane (C) ⇌ ethylamine (CCN) + CCc1nnco1	0.244	0.126
ClCCCBr + chlorine (ClCl) ⇌ ClCCC(Cl)Br + hydrogen chloride (Cl)	-1.135	-1.111
ClCCCBr ⇌ C=CCBr + hydrogen chloride (Cl)	0.682	0.214
ClCCCBr + chlorine (ClCl) ⇌ ClCC(Cl)CBr + hydrogen chloride (Cl)	-1.224	-1.196
ClCCCBr + ammonia (N) ⇌ NCCCCl + hydrogen bromide (Br)	0.236	0.252
ClCCCBr + water (O) ⇌ OCCCBr + hydrogen chloride (Cl)	0.260	0.271
ClCCCBr + hydrogen chloride (Cl) ⇌ ClCCCCl + hydrogen bromide (Br)	0.093	0.105
ClCCCBr ⇌ C=CCCl + hydrogen bromide (Br)	0.795	0.326
ClCCCBr + methane (C) ⇌ CCCBr + chloromethane (CCl)	0.204	0.142